Molecules in contact (computed, gas phase, best geometry found, against the relaxed molecules far apart, from a machine-learned potential, ±0.4 kJ/mol)

pair                     energy gained on contact (kJ/mol)  closest contact
CNC(C)=O with Oc1ccccn1  43                                 O···H 1.73 Å